## Calculated geometry (gas phase, Å, at the energy minimum)

### FC(F)[C@H]1CCC[C@@H]2CCC[C@H]21, C10H16F2

28
C10H16F2
F 0.2009 2.8673 -1.1865
C 0.4965 2.2886 0.0117
F 1.3280 3.1568 0.6553
C 1.1881 0.9615 -0.2033
C 1.8419 0.4549 1.0916
C 0.8255 -0.0024 2.1385
C -0.1011 -1.0860 1.5889
C -0.7666 -0.6041 0.3133
C -1.5833 -1.6273 -0.4755
C -1.5829 -1.1078 -1.9367
C -0.6141 0.0939 -1.9581
C 0.2550 -0.1335 -0.7237
H -0.4267 2.2387 0.5870
H 1.9702 1.1650 -0.9399
H 2.4937 1.2228 1.5046
H 2.4762 -0.3944 0.8258
H 0.2280 0.8509 2.4723
H 1.3554 -0.3677 3.0189
H -0.8459 -1.3685 2.3353
H 0.4834 -1.9842 1.3631
H -1.4188 0.2440 0.5576
H -1.0841 -2.5968 -0.4180
H -2.5877 -1.7582 -0.0753
H -2.5795 -0.8144 -2.2616
H -1.2449 -1.8879 -2.6172
H -0.0383 0.1608 -2.8802
H -1.1697 1.0252 -1.8562
H 0.9012 -0.9971 -0.9318

Rotational constants (GHz): 1.300, 0.803, 0.560

### FC(F)[C@H]1CCC[C@@H]2CCC[C@@H]21, C10H16F2

28
C10H16F2
F -0.5676 1.4722 2.8461
C 0.5770 1.3433 2.1168
F 1.5596 0.9911 2.9937
C 0.4175 0.2841 1.0531
C 0.0525 -1.0630 1.6758
C -0.0385 -2.1442 0.6075
C -1.0828 -1.7781 -0.4409
C -0.8480 -0.3946 -1.0355
C 0.3681 -0.2857 -1.9690
C 0.7914 1.1996 -1.9313
C -0.1268 1.8656 -0.8866
C -0.6131 0.7158 0.0017
H 0.8267 2.3296 1.7299
H 1.4000 0.1963 0.5765
H 0.7887 -1.3305 2.4333
H -0.9118 -0.9686 2.1812
H 0.9407 -2.2763 0.1404
H -0.2949 -3.0998 1.0659
H -1.1025 -2.5226 -1.2396
H -2.0689 -1.7977 0.0318
H -1.7341 -0.1070 -1.6090
H 1.1779 -0.9225 -1.6121
H 0.1230 -0.6236 -2.9749
H 0.6879 1.6774 -2.9035
H 1.8381 1.2960 -1.6451
H 0.3730 2.6673 -0.3439
H -0.9912 2.3101 -1.3816
H -1.5420 0.9659 0.5192

Rotational constants (GHz): 1.331, 0.755, 0.590

### FC(F)(F)O/C(=C/Cl)C1CC1, C6H6ClF3O

17
C6H6ClF3O
F -1.0193 -0.7630 2.0087
C -0.8131 0.5515 1.9633
F 0.0045 0.8548 2.9731
F -1.9623 1.1686 2.1683
O -0.3410 0.9611 0.7687
C 0.7338 0.2492 0.2135
C 1.9180 0.3050 0.8222
Cl 3.3045 -0.4995 0.2013
C 0.4128 -0.4086 -1.0561
C -0.5833 0.2347 -1.9938
C -0.9469 -1.0253 -1.2779
H 2.0799 0.8495 1.7361
H 1.2530 -0.9080 -1.5103
H -0.3567 0.1855 -3.0469
H -1.0518 1.1465 -1.6584
H -1.6634 -0.9545 -0.4754
H -0.9688 -1.9475 -1.8364

Rotational constants (GHz): 1.212, 0.722, 0.514